Reaction enthalpies from bond strengths (computed, gas phase, 298.15 K, bond dissociation enthalpies in kJ/mol, ±2 kJ/mol):

NS(=O)(=O)CC1CO1 + OO (hydrogen peroxide) -> NO (hydroxylamine) + O=S(=O)(O)CC1CO1
Broken: N-S in NS(=O)(=O)CC1CO1 330.7, O-O in OO (hydrogen peroxide) 209.5
Formed: N-O in NO (hydroxylamine) 265.9, S-O in O=S(=O)(O)CC1CO1 387.4
ΔH = 540.2 - 653.3 = -113.1 kJ/mol